## Electron affinities of radicals (computed, gas phase, 298.15 K, machine-learned potential, ±0.02 eV)

| radical | anion | electron affinity (eV) |
| --- | --- | --- |
| C=CC1(C)CCC[N]1 | C=CC1(C)CCC[N-]1 | 0.947 |
| C=C(S)c1cc([S])co1 | C=C(S)c1cc([S-])co1 | 2.372 |
| C=C([S])c1cc(S)co1 | C=C([S-])c1cc(S)co1 | 2.525 |
| C=CC1(C([NH])=O)CCC1 | C=CC1(C([NH-])=O)CCC1 | 3.002 |
| C=CC([O])c1nncs1 | C=CC([O-])c1nncs1 | 3.003 |
| C=CC([O])c1nnns1 | C=CC([O-])c1nnns1 | 3.309 |